# Conformers (calculated, isolated molecules, atoms numbered as in the SMILES, hydrogens last, from a machine-learned potential, ±0.004 eV)

## CSc1cc([N+](=O)[O-])cc2c1S[C@@H](C(C)C)C[C@@H]2S

conformer	shape	ΔE (eV)
1	C1-S2-C3-C4 102°; C4-C5-N6-O7 -179°; S12-C13-C14-C15 -58°; C17-C18-S19-H36 -82°	0.000
2	C1-S2-C3-C4 -101°; C4-C5-N6-O7 180°; S12-C13-C14-C15 -60°; C17-C18-S19-H36 63°	0.003
3	C1-S2-C3-C4 -102°; C4-C5-N6-O7 0°; S12-C13-C14-C15 -178°; C17-C18-S19-H36 62°	0.008
4	C1-S2-C3-C4 101°; C4-C5-N6-O7 1°; S12-C13-C14-C15 -178°; C17-C18-S19-H36 61°	0.023
5	C1-S2-C3-C4 98°; C4-C5-N6-O7 -178°; S12-C13-C14-C15 -62°; C17-C18-S19-H36 -65°	0.063

## CSc1cc([N+](=O)[O-])cc2c1S[C@@H](C(C)C)C[C@H]2S

conformer	shape	ΔE (eV)
1	C1-S2-C3-C4 -98°; C4-C5-N6-O7 -1°; S12-C13-C14-C15 -162°; C17-C18-S19-H36 66°	0.000
2	C1-S2-C3-C4 -98°; C4-C5-N6-O7 -1°; S12-C13-C14-C15 -178°; C17-C18-S19-H36 66°	0.009
3	C1-S2-C3-C4 104°; C4-C5-N6-O7 0°; S12-C13-C14-C15 -58°; C17-C18-S19-H36 66°	0.010
4	C1-S2-C3-C4 103°; C4-C5-N6-O7 178°; S12-C13-C14-C15 -179°; C17-C18-S19-H36 -61°	0.041
5	C1-S2-C3-C4 99°; C4-C5-N6-O7 -1°; S12-C13-C14-C15 -58°; C17-C18-S19-H36 -164°	0.047